**Enthalpies of isomers (calculated, isolated molecules, 298.15 K)**

**C8H14O3S (±0.2 kcal/mol)**

isomer: enthalpy above the lowest of these (kcal/mol)
CS(=O)(=O)[C@H]1C[C@@H]1/C=C\CCO: 0.0
CS(=O)(=O)[C@H]1C[C@H]1/C=C/CCO: 1.3
CS(=O)(=O)[C@H]1C[C@@H]1/C=C/CCO: 2.1
CS(=O)(=O)[C@H]1C[C@H]1/C=C\CCO: 2.2

**C10H19F2N (±0.6 kcal/mol)**

CC(C)(C)[C@H]1CNC[C@@H](C(F)F)C1: 0.0
CC(C)(C)N1CCC(C(F)F)CC1: 2.9

**C10H12 (±0.5 kcal/mol)**

C=CCc1ccc(C)cc1: 0.0
C=C(C)/C=C/C(=C)C#CC: 53.5

**C7H14N2O2 (±0.5 kcal/mol)**

CC(=O)NC(=O)NC(C)(C)C: 0.0
C[C@]1(CN)CC[C@H](C(N)=O)O1: 24.4
C=CC[C@](N)(O)CNC(C)=O: 32.5
CC(=O)N[C@H]1CCN(CO)C1: 34.9
CN(C)[C@H]1C[C@@H](CN)C(=O)O1: 37.6
CC(=O)NCC(=O)CN(C)C: 40.1
NC[C@H](NC1CCC1)C(=O)O: 46.9
NCCOC(=O)NCC1CC1: 47.7
CC(=O)OC1CCN(N)CC1: 49.1
NC[C@H](N)C(=O)OCC1CC1: 54.6
CC(C)(C)/C=N/OC(=O)CN: 67.2
CCC1CCN([N+](=O)[O-])CC1: 105.1

**C14H21N3O (±0.3 kcal/mol)**

CCOc1cnccc1/C=C/N1CCCCCN1: 0.0
CCOc1cnccc1/C=C\N1CCCCCN1: 2.3

**C11H7N3O3S (±0.8 kcal/mol)**

O=C(Oc1ncno1)c1c[nH]c2ccc(S)cc12: 0.0
CC(=O)c1nnc(Sc2ccnc3cocc23)o1: 32.2

**C11H17BClNO3 (±0.3 kcal/mol)**

C#C[C@]1(B(O)OC)C[C@@H](Cl)O[C@H](C=C)[C@@H]1CN: 0.0
C#C[C@]1(B(O)OC)C[C@H](Cl)O[C@@H](C=C)[C@@H]1CN: 1.0
C#C[C@]1(B(O)OC)C[C@H](Cl)O[C@H](C=C)[C@@H]1CN: 1.7
C#C[C@]1(B(O)OC)C[C@H](Cl)O[C@H](C=C)[C@H]1CN: 5.0

**C16H24N4O3S (±0.3 kcal/mol)**

CC(=O)N[C@H]1CNC[C@]1(C#N)NC(=O)[C@@]12CCOCC[C@H]1CCS2: 0.0
CC(=O)N[C@H]1CNC[C@]1(C#N)NC(=O)[C@]12CCOCC[C@@H]1CCS2: 0.5
CC(=O)N[C@H]1CNC[C@]1(C#N)NC(=O)[C@@]12CCOCC[C@@H]1CCS2: 1.4
CC(=O)N[C@H]1CNC[C@@]1(C#N)NC(=O)[C@]12CCOCC[C@H]1CCS2: 1.6